Calculated conformers (isolated molecules, atoms numbered as in the SMILES, hydrogens last, from a machine-learned potential, ±0.004 eV)

CC(=O)CC1=CC(=O)OC1=O:

conformer: shape | relative energy (eV)
1: C1-C2-C4-C5 -176°; C2-C4-C5-C6 5° | 0.000
2: C1-C2-C4-C5 -163°; C2-C4-C5-C6 -107° | 0.008
3: C1-C2-C4-C5 25°; C2-C4-C5-C6 -117° | 0.084

CC(=O)NC1=CC(=O)OC1=O:

1: C1-C2-N4-C5 -179°; C2-N4-C5-C6 0° | 0.000
2: C1-C2-N4-C5 0°; C2-N4-C5-C6 0° | 0.146